**Bond strengths, calculated (isolated molecules, 298.15 K, ±2 kJ/mol)**

**C#CCNS(=O)(=O)CC1CC1**

| bond | radicals formed | bond dissociation enthalpy (kJ/mol) |
| --- | --- | --- |
| C-S | C#CCN[S](=O)=O + [CH2]C1CC1 | 301 |
| N-S | C#CC[NH] + O=[S](=O)CC1CC1 | 309 |
| C-N | C#C[CH2] + [NH]S(=O)(=O)CC1CC1 | 312 |
| C-H | C#C[CH]NS(=O)(=O)CC1CC1 + hydrogen atom, [H] | 349 |
| C-H | C#CCNS(=O)(=O)[CH]C1CC1 + hydrogen atom, [H] | 410 |
| N-H | C#CC[N]S(=O)(=O)CC1CC1 + hydrogen atom, [H] | 423 |
| C-C | C#CCNS([CH2])(=O)=O + [CH]1CC1 | 423 |
| C-H | C#CCNS(=O)(=O)C[C]1CC1 + hydrogen atom, [H] | 451 |
| C-H | C#CCNS(=O)(=O)CC1[CH]C1 + hydrogen atom, [H] | 456 |
| C-C | [C]#C + [CH2]NS(=O)(=O)CC1CC1 | 494 |
| C-H | [C]#CCNS(=O)(=O)CC1CC1 + hydrogen atom, [H] | 559 |

**C=Cc1cocc1S(C)(=O)=O**

| bond | radicals formed | bond dissociation enthalpy (kJ/mol) |
| --- | --- | --- |
| C-S | C=Cc1cocc1[S](=O)=O + methyl radical, [CH3] | 307 |
| C-S | C=Cc1[c]coc1 + C[S](=O)=O | 369 |
| C-H | [CH2]S(=O)(=O)c1cocc1C=C + hydrogen atom, [H] | 437 |
| C-H | C=[C]c1cocc1S(C)(=O)=O + hydrogen atom, [H] | 439 |
| C-H | [CH]=Cc1cocc1S(C)(=O)=O + hydrogen atom, [H] | 467 |
| C-H | C=Cc1[c]occ1S(C)(=O)=O + hydrogen atom, [H] | 504 |
| C-H | C=Cc1co[c]c1S(C)(=O)=O + hydrogen atom, [H] | 510 |
| C-C | vinyl radical, [CH]=C + CS(=O)(=O)c1[c]coc1 | 522 |